# Calculated conformers (isolated molecules, atoms numbered as in the SMILES, hydrogens last, ±0.004 eV)

## C#CC[C@H]1CC[C@@H](C#CC)CC1

| conformer | shape | relative energy (eV) |
| --- | --- | --- |
| 1 | C2-C3-C4-C5 175°; C3 on C4 axial; C8 on C7 equatorial | 0.000 |
| 2 | C2-C3-C4-C5 -64°; C3 on C4 axial; C8 on C7 equatorial | 0.116 |
| 3 | C2-C3-C4-C5 172° | 0.203 |
| 4 | C2-C3-C4-C5 171° | 0.205 |
| 5 | C2-C3-C4-C5 -65° | 0.210 |

## C=CN(N)c1cnc(CC)s1

| conformer | shape | relative energy (eV) |
| --- | --- | --- |
| 1 | C1-C2-N3-N4 2°; C2-N3-N4-H15 54°; C2-N3-C5-C6 -8°; N7-C8-C9-C10 82° | 0.000 |
| 2 | C1-C2-N3-N4 1°; C2-N3-N4-H15 58°; C2-N3-C5-C6 1°; N7-C8-C9-C10 84° | 0.009 |
| 3 | C1-C2-N3-N4 0°; C2-N3-N4-H15 59°; C2-N3-C5-C6 179°; N7-C8-C9-C10 85° | 0.017 |
| 4 | C1-C2-N3-N4 0°; C2-N3-N4-H15 122°; C2-N3-C5-C6 178°; N7-C8-C9-C10 85° | 0.042 |
| 5 | C1-C2-N3-N4 0°; C2-N3-N4-H15 120°; C2-N3-C5-C6 0°; N7-C8-C9-C10 85° | 0.097 |

## NC(N)NC(=O)c1ccccc1

| conformer | shape | relative energy (eV) |
| --- | --- | --- |
| 1 | H13-N1-C2-N3 166°; N1-C2-N3-H16 -179°; N1-C2-N4-C5 174°; C2-N4-C5-O6 -5°; N4-C5-C7-C8 19° | 0.000 |
| 2 | H13-N1-C2-N3 -91°; N1-C2-N3-H16 69°; N1-C2-N4-C5 -171°; C2-N4-C5-O6 -7°; N4-C5-C7-C8 -159°; hydrogen bond N3-H···O6 2.25 Å | 0.070 |
| 3 | H13-N1-C2-N3 -65°; N1-C2-N3-H16 50°; N1-C2-N4-C5 63°; C2-N4-C5-O6 -10°; N4-C5-C7-C8 -22°; hydrogen bond N1-H···O6 2.26 Å | 0.074 |
| 4 | H13-N1-C2-N3 -52°; N1-C2-N3-H16 -67°; N1-C2-N4-C5 64°; C2-N4-C5-O6 7°; N4-C5-C7-C8 159°; hydrogen bond N3-H···O6 2.28 Å | 0.103 |
| 5 | H13-N1-C2-N3 -60°; N1-C2-N3-H16 -59°; N1-C2-N4-C5 64°; C2-N4-C5-O6 5°; N4-C5-C7-C8 155°; hydrogen bond N3-H···O6 2.28 Å | 0.179 |

## CP(C)/C(CC(=O)Nc1cc2nnccc2cc1Br)=N/O

| conformer | shape | relative energy (eV) |
| --- | --- | --- |
| 1 | C1-P2-C4-C5 -65°; P2-C4-C5-C6 98°; C4-C5-C6-O7 -111°; C5-C6-N8-C9 -178°; C6-N8-C9-C10 10°; hydrogen bond N8-H···O21 2.00 Å | 0.000 |
| 2 | C1-P2-C4-C5 168°; P2-C4-C5-C6 -98°; C4-C5-C6-O7 110°; C5-C6-N8-C9 -180°; C6-N8-C9-C10 -7°; hydrogen bond N8-H···O21 2.01 Å | 0.001 |
| 3 | C1-P2-C4-C5 -64°; P2-C4-C5-C6 95°; C4-C5-C6-O7 -120°; C5-C6-N8-C9 -179°; C6-N8-C9-C10 -14°; hydrogen bond N8-H···O21 2.04 Å | 0.010 |
| 4 | C1-P2-C4-C5 17°; P2-C4-C5-C6 82°; C4-C5-C6-O7 -108°; C5-C6-N8-C9 -177°; C6-N8-C9-C10 -2°; hydrogen bond N8-H···O21 2.11 Å | 0.075 |
| 5 | C1-P2-C4-C5 44°; P2-C4-C5-C6 -90°; C4-C5-C6-O7 123°; C5-C6-N8-C9 178°; C6-N8-C9-C10 11°; hydrogen bond N8-H···O21 2.06 Å | 0.089 |